## Computed conformers (gas phase, atoms numbered as in the SMILES, hydrogens last, ±0.004 eV)

### Cc1ccc(NC(=S)NCN)cc1

conformer: shape, relative energy (eV)
- 1: C4-C5-N6-C7 -129°; C5-N6-C7-S8 -178°; N6-C7-N9-C10 177°; C7-N9-C10-N11 -72°; N9-C10-N11-H23 63°, 0.000
- 2: C4-C5-N6-C7 55°; C5-N6-C7-S8 178°; N6-C7-N9-C10 173°; C7-N9-C10-N11 -77°; N9-C10-N11-H23 -169°, 0.055
- 3: C4-C5-N6-C7 40°; C5-N6-C7-S8 2°; N6-C7-N9-C10 24°; C7-N9-C10-N11 -74°; N9-C10-N11-H23 175°; hydrogen bond N6-H···N11 2.02 Å, 0.098
- 4: C4-C5-N6-C7 -54°; C5-N6-C7-S8 -177°; N6-C7-N9-C10 -176°; C7-N9-C10-N11 -169°; N9-C10-N11-H23 -154°, 0.101
- 5: C4-C5-N6-C7 128°; C5-N6-C7-S8 -177°; N6-C7-N9-C10 -175°; C7-N9-C10-N11 -173°; N9-C10-N11-H23 59°, 0.126

### Cc1ccsc1NS(=O)(=O)c1ccccc1NN

- 1: S5-C6-N7-S8 -93°; C6-N7-S8-O9 174°; N7-S8-C11-C12 -107°; C15-C16-N17-N18 -14°; C16-N17-N18-H30 146°; hydrogen bond N17-H···O9 2.02 Å, 0.000
- 2: S5-C6-N7-S8 -93°; C6-N7-S8-O9 -56°; N7-S8-C11-C12 -109°; C15-C16-N17-N18 -14°; C16-N17-N18-H30 -41°; hydrogen bond N17-H···O10 2.05 Å, 0.004
- 3: S5-C6-N7-S8 92°; C6-N7-S8-O9 -173°; N7-S8-C11-C12 -94°; C15-C16-N17-N18 -13°; C16-N17-N18-H30 -44°; hydrogen bond N17-H···O10 1.97 Å, 0.056
- 4: S5-C6-N7-S8 -82°; C6-N7-S8-O9 -171°; N7-S8-C11-C12 -94°; C15-C16-N17-N18 -10°; C16-N17-N18-H30 -46°; hydrogen bond N17-H···O10 1.99 Å, 0.100
- 5: S5-C6-N7-S8 -98°; C6-N7-S8-O9 -98°; N7-S8-C11-C12 -109°; C15-C16-N17-N18 -13°; C16-N17-N18-H30 -41°; hydrogen bond N17-H···O9 2.05 Å, 0.253

### COCCOC(=N)Cc1ccco1

- 1: C1-O2-C3-C4 175°; O2-C3-C4-O5 -70°; C3-C4-O5-C6 179°; C4-O5-C6-N7 2°; O5-C6-C8-C9 -172°, 0.000
- 2: C1-O2-C3-C4 -68°; O2-C3-C4-O5 -55°; C3-C4-O5-C6 -79°; C4-O5-C6-N7 -3°; O5-C6-C8-C9 -174°, 0.051
- 3: C1-O2-C3-C4 174°; O2-C3-C4-O5 -67°; C3-C4-O5-C6 -79°; C4-O5-C6-N7 -3°; O5-C6-C8-C9 -124°, 0.057
- 4: C1-O2-C3-C4 177°; O2-C3-C4-O5 -71°; C3-C4-O5-C6 179°; C4-O5-C6-N7 0°; O5-C6-C8-C9 -103°, 0.068
- 5: C1-O2-C3-C4 177°; O2-C3-C4-O5 -72°; C3-C4-O5-C6 177°; C4-O5-C6-N7 0°; O5-C6-C8-C9 -85°, 0.075